Relaxed molecules, calculated positions (Å). Atoms in the order of the SMILES, hydrogens last

CC(=O)N/C=C/[C@@H](O)S(C)(=O)=O

23
CC(=O)N/C=C/[C@@H](O)S(C)(=O)=O
C 1.213 0.964 3.943
C 0.598 1.310 2.612
O 0.536 2.444 2.189
N 0.132 0.233 1.891
C -0.439 0.374 0.634
C -0.880 -0.655 -0.094
C -1.486 -0.470 -1.438
O -1.609 0.882 -1.765
S -0.508 -1.290 -2.727
C 1.097 -0.572 -2.588
O -0.432 -2.688 -2.412
O -1.085 -0.856 -3.972
H 0.962 1.746 4.652
H 0.883 0.000 4.325
H 2.296 0.944 3.829
H 0.207 -0.685 2.292
H -0.508 1.397 0.296
H -0.810 -1.676 0.257
H -2.440 -1.009 -1.517
H -1.931 0.928 -2.673
H 1.659 -0.948 -3.439
H 1.550 -0.885 -1.654
H 0.999 0.509 -2.640

Bonds of each atom but hydrogen, with their lengths:
C1: C2 1.506, H13 1.085, H14 1.088, H15 1.089
C2: C1 1.506, O3 1.212, N4 1.377
O3: C2 1.212
N4: C2 1.377, C5 1.388, H16 1.005
C5: N4 1.388, C6 1.335, H17 1.080
C6: C5 1.335, C7 1.486, H18 1.082
C7: C6 1.486, O8 1.396, S9 1.814, H19 1.099
O8: C7 1.396, H20 0.965
S9: C7 1.814, C10 1.764, O11 1.435, O12 1.439
C10: S9 1.764, H21 1.087, H22 1.084, H23 1.087
O11: S9 1.435
O12: S9 1.439

Angles: C1–C2–O3 123°, C1–C2–N4 115°, O3–C2–N4 122°, C2–N4–C5 122°, N4–C5–C6 123°, C5–C6–C7 122°, C6–C7–O8 112°, C6–C7–S9 112°, O8–C7–S9 109°, C7–S9–C10 105°, C7–S9–O11 108°, C7–S9–O12 105°, C10–S9–O11 109°, C10–S9–O12 108°, O11–S9–O12 120°

C7 [C@@H]: H19, O8, S9 clockwise seen from C6
C5=C6 E: N4 and C7 on opposite sides

O=C1C[C@@H](Cc2ccccc2)CN1[N+](=O)[O-]

28
O=C1C[C@@H](Cc2ccccc2)CN1[N+](=O)[O-]
O 2.193 -1.094 -3.842
C 1.618 -0.808 -2.834
C 2.214 -0.346 -1.518
C 1.068 -0.394 -0.512
C 1.201 0.590 0.644
C 0.019 0.534 1.574
C -0.114 -0.517 2.483
C -1.227 -0.605 3.311
C -2.226 0.361 3.240
C -2.103 1.413 2.341
C -0.986 1.497 1.514
C -0.169 -0.140 -1.377
N 0.217 -0.793 -2.624
N -0.699 -0.804 -3.678
O -1.752 -0.228 -3.455
O -0.382 -1.393 -4.683
H 3.077 -0.954 -1.262
H 2.558 0.681 -1.672
H 0.991 -1.408 -0.113
H 2.119 0.366 1.192
H 1.306 1.599 0.241
H 0.664 -1.268 2.547
H -1.312 -1.422 4.012
H -3.090 0.296 3.884
H -2.872 2.170 2.282
H -0.893 2.323 0.820
H -1.077 -0.582 -0.979
H -0.341 0.927 -1.538

Bonds of each atom but hydrogen, with their lengths:
O1: C2 1.195
C2: O1 1.195, C3 1.517, N13 1.417
C3: C2 1.517, C4 1.526, H17 1.086, H18 1.094
C4: C3 1.526, C5 1.524, C12 1.531, H19 1.092
C5: C4 1.524, C6 1.505, H20 1.092, H21 1.092
C6: C5 1.505, C7 1.396, C11 1.393
C7: C6 1.396, C8 1.390, H22 1.083
C8: C7 1.390, C9 1.391, H23 1.080
C9: C8 1.391, C10 1.389, H24 1.080
C10: C9 1.389, C11 1.392, H25 1.081
C11: C6 1.393, C10 1.392, H26 1.083
C12: C4 1.531, N13 1.460, H27 1.085, H28 1.093
N13: C2 1.417, C12 1.460, N14 1.396
N14: N13 1.396, O15 1.221, O16 1.207
O15: N14 1.221
O16: N14 1.207

Angles: O1–C2–C3 128°, O1–C2–N13 127°, C3–C2–N13 105°, C2–C3–C4 106°, C3–C4–C5 114°, C3–C4–C12 103°, C5–C4–C12 113°, C4–C5–C6 112°, C5–C6–C7 120°, C5–C6–C11 121°, C7–C6–C11 119°, C6–C7–C8 121°, C7–C8–C9 120°, C8–C9–C10 120°, C9–C10–C11 120°, C6–C11–C10 121°, C4–C12–N13 101°, C2–N13–C12 113°, C2–N13–N14 122°, C12–N13–N14 118°, N13–N14–O15 115°, N13–N14–O16 117°, O15–N14–O16 127°

C4 [C@@H]: H19, C5, C12 clockwise seen from C3

C#CC[C@@H](C=C)OC(=O)CC(=C)C

27
C#CC[C@@H](C=C)OC(=O)CC(=C)C
C 0.394 2.388 -1.967
C -0.225 2.192 -0.952
C -0.982 1.939 0.272
C -1.691 0.582 0.267
C -2.624 0.413 -0.885
C -3.935 0.249 -0.728
O -0.712 -0.475 0.162
C -0.068 -0.789 1.304
O -0.288 -0.259 2.363
C 0.966 -1.864 1.076
C 2.236 -1.283 0.495
C 3.288 -1.046 1.280
C 2.240 -0.995 -0.976
H 0.944 2.573 -2.855
H -0.319 1.981 1.136
H -1.740 2.712 0.400
H -2.220 0.468 1.211
H -2.180 0.454 -1.872
H -4.595 0.154 -1.578
H -4.381 0.206 0.256
H 1.168 -2.317 2.043
H 0.553 -2.611 0.399
H 3.260 -1.265 2.339
H 4.199 -0.626 0.878
H 1.457 -0.285 -1.239
H 3.200 -0.588 -1.288
H 2.050 -1.909 -1.542

Bonds of each atom but hydrogen, with their lengths:
C1: C2 1.205, H14 1.061
C2: C1 1.205, C3 1.461
C3: C2 1.461, C4 1.531, H15 1.090, H16 1.090
C4: C3 1.531, C5 1.492, O7 1.445, H17 1.088
C5: C4 1.492, C6 1.331, H18 1.083
C6: C5 1.331, H19 1.080, H20 1.081
O7: C4 1.445, C8 1.348
C8: O7 1.348, O9 1.204, C10 1.509
O9: C8 1.204
C10: C8 1.509, C11 1.513, H21 1.087, H22 1.089
C11: C10 1.513, C12 1.334, C13 1.499
C12: C11 1.334, H23 1.082, H24 1.081
C13: C11 1.499, H25 1.089, H26 1.088, H27 1.092

Angles: C1–C2–C3 179°, C2–C3–C4 113°, C3–C4–C5 113°, C3–C4–O7 110°, C5–C4–O7 107°, C4–C5–C6 123°, C4–O7–C8 116°, O7–C8–O9 124°, O7–C8–C10 111°, O9–C8–C10 125°, C8–C10–C11 111°, C10–C11–C12 120°, C10–C11–C13 117°, C12–C11–C13 123°

C4 [C@@H]: H17, C5, O7 clockwise seen from C3

O=[N+]([O-])C(=S)CC1CC1

16
O=[N+]([O-])C(=S)CC1CC1
O -0.222 0.954 -2.416
N -0.920 1.271 -1.464
O -1.054 2.384 -1.001
C -1.664 0.141 -0.819
S -3.264 0.165 -0.839
C -0.729 -0.864 -0.229
C 0.111 -0.247 0.865
C 1.447 -0.851 1.186
C 1.373 0.492 0.516
H -1.325 -1.693 0.146
H -0.077 -1.230 -1.026
H -0.456 0.140 1.701
H 1.745 -0.889 2.222
H 1.769 -1.690 0.588
H 1.650 0.547 -0.527
H 1.618 1.366 1.098

Bonds of each atom but hydrogen, with their lengths:
O1: N2 1.222
N2: O1 1.222, O3 1.213, C4 1.499
O3: N2 1.213
C4: N2 1.499, S5 1.600, C6 1.494
S5: C4 1.600
C6: C4 1.494, C7 1.511, H10 1.088, H11 1.093
C7: C6 1.511, C8 1.501, C9 1.504, H12 1.082
C8: C7 1.501, C9 1.503, H13 1.079, H14 1.079
C9: C7 1.504, C8 1.503, H15 1.081, H16 1.078

Angles: O1–N2–O3 127°, O1–N2–C4 115°, O3–N2–C4 118°, N2–C4–S5 119°, N2–C4–C6 111°, S5–C4–C6 130°, C4–C6–C7 111°, C6–C7–C8 119°, C6–C7–C9 120°, C8–C7–C9 60°, C7–C8–C9 60°, C7–C9–C8 60°

C=C[C@@H](CO)O/C=C/CC#N

22
C=C[C@@H](CO)O/C=C/CC#N
C -0.873 1.472 -1.828
C 0.346 0.952 -1.950
C 1.193 0.497 -0.802
C 2.381 1.416 -0.586
O 3.236 0.936 0.426
O 0.484 0.501 0.438
C -0.356 -0.552 0.618
C -1.163 -0.619 1.673
C -2.087 -1.774 1.944
C -2.019 -2.814 0.918
N -1.945 -3.622 0.095
H -1.428 1.794 -2.696
H -1.341 1.578 -0.860
H 0.800 0.846 -2.929
H 1.570 -0.515 -0.986
H 2.968 1.472 -1.501
H 2.005 2.417 -0.355
H 2.697 0.823 1.214
H -0.319 -1.328 -0.139
H -1.170 0.187 2.394
H -1.854 -2.236 2.905
H -3.122 -1.432 2.006

Bonds of each atom but hydrogen, with their lengths:
C1: C2 1.331, H12 1.079, H13 1.080
C2: C1 1.331, C3 1.497, H14 1.084
C3: C2 1.497, C4 1.517, O6 1.428, H15 1.096
C4: C3 1.517, O5 1.409, H16 1.089, H17 1.094
O5: C4 1.409, H18 0.961
O6: C3 1.428, C7 1.359
C7: O6 1.359, C8 1.330, H19 1.085
C8: C7 1.330, C9 1.504, H20 1.081
C9: C8 1.504, C10 1.462, H21 1.091, H22 1.092
C10: C9 1.462, N11 1.156
N11: C10 1.156

Angles: C1–C2–C3 125°, C2–C3–C4 112°, C2–C3–O6 113°, C4–C3–O6 105°, C3–C4–O5 112°, C3–O6–C7 115°, O6–C7–C8 121°, C7–C8–C9 124°, C8–C9–C10 113°, C9–C10–N11 179°

C3 [C@@H]: H15, C4, O6 clockwise seen from C2
C7=C8 E: O6 and C9 on opposite sides

NC(=O)C(=O)CCC(=O)c1ccccc1

26
NC(=O)C(=O)CCC(=O)c1ccccc1
N -0.685 -3.659 -3.061
C -1.476 -2.621 -2.735
O -2.341 -2.136 -3.436
C -1.198 -2.085 -1.323
O -0.399 -2.649 -0.609
C -2.003 -0.890 -0.898
C -1.343 -0.153 0.247
C -0.025 0.456 -0.186
O 0.377 0.309 -1.323
C 0.762 1.242 0.808
C 0.332 1.416 2.124
C 1.095 2.160 3.018
C 2.290 2.732 2.600
C 2.725 2.561 1.288
C 1.966 1.819 0.396
H 0.003 -3.973 -2.401
H -0.767 -4.078 -3.968
H -2.156 -0.252 -1.766
H -2.991 -1.259 -0.606
H -1.994 0.640 0.620
H -1.153 -0.828 1.084
H -0.595 0.973 2.460
H 0.757 2.289 4.035
H 2.882 3.312 3.294
H 3.654 3.006 0.964
H 2.283 1.672 -0.626

Bonds of each atom but hydrogen, with their lengths:
N1: C2 1.345, H16 1.004, H17 1.002
C2: N1 1.345, O3 1.214, C4 1.536
O3: C2 1.214
C4: C2 1.536, O5 1.211, C6 1.502
O5: C4 1.211
C6: C4 1.502, C7 1.513, H18 1.088, H19 1.094
C7: C6 1.513, C8 1.515, H20 1.092, H21 1.092
C8: C7 1.515, O9 1.215, C10 1.492
O9: C8 1.215
C10: C8 1.492, C11 1.395, C15 1.397
C11: C10 1.395, C12 1.391, H22 1.081
C12: C11 1.391, C13 1.389, H23 1.079
C13: C12 1.389, C14 1.393, H24 1.081
C14: C13 1.393, C15 1.386, H25 1.080
C15: C10 1.397, C14 1.386, H26 1.080

Angles: N1–C2–O3 126°, N1–C2–C4 113°, O3–C2–C4 121°, C2–C4–O5 120°, C2–C4–C6 116°, O5–C4–C6 124°, C4–C6–C7 112°, C6–C7–C8 111°, C7–C8–O9 120°, C7–C8–C10 119°, O9–C8–C10 121°, C8–C10–C11 122°, C8–C10–C15 118°, C11–C10–C15 119°, C10–C11–C12 120°, C11–C12–C13 120°, C12–C13–C14 120°, C13–C14–C15 120°, C10–C15–C14 120°

C=C[C@@H](OC)O/C=C\C(C)=O

23
C=C[C@@H](OC)O/C=C\C(C)=O
C -0.979 -3.048 1.124
C -0.063 -2.337 0.475
C -0.382 -1.253 -0.507
O -1.738 -0.995 -0.507
C -2.136 -0.110 -1.545
O 0.383 -0.069 -0.227
C 0.125 0.497 0.975
C 0.699 1.628 1.408
C 1.687 2.479 0.720
C 2.165 2.116 -0.662
O 2.105 3.475 1.285
H -2.032 -2.869 0.972
H -0.686 -3.823 1.817
H 0.995 -2.514 0.623
H -0.035 -1.519 -1.510
H -1.831 -0.501 -2.518
H -3.217 -0.046 -1.501
H -1.702 0.880 -1.403
H -0.599 -0.026 1.588
H 0.412 1.975 2.390
H 2.872 2.870 -0.992
H 1.323 2.057 -1.350
H 2.632 1.133 -0.653

Bonds of each atom but hydrogen, with their lengths:
C1: C2 1.329, H12 1.079, H13 1.080
C2: C1 1.329, C3 1.497, H14 1.083
C3: C2 1.497, O4 1.380, O6 1.437, H15 1.094
O4: C3 1.380, C5 1.421
C5: O4 1.421, H16 1.092, H17 1.084, H18 1.090
O6: C3 1.437, C7 1.353
C7: O6 1.353, C8 1.340, H19 1.083
C8: C7 1.340, C9 1.474, H20 1.080
C9: C8 1.474, C10 1.507, O11 1.219
C10: C9 1.507, H21 1.085, H22 1.089, H23 1.088
O11: C9 1.219

Angles: C1–C2–C3 124°, C2–C3–O4 110°, C2–C3–O6 111°, O4–C3–O6 112°, C3–O4–C5 113°, C3–O6–C7 115°, O6–C7–C8 124°, C7–C8–C9 129°, C8–C9–C10 120°, C8–C9–O11 119°, C10–C9–O11 121°

C3 [C@@H]: H15, O4, O6 clockwise seen from C2
C7=C8 Z: O6 and C9 on the same side

COc1ccc(CC(F)=S)cc1

21
COc1ccc(CC(F)=S)cc1
C 3.207 0.494 1.831
O 2.853 -0.104 0.599
C 1.556 0.001 0.213
C 1.234 -0.597 -1.007
C -0.063 -0.540 -1.485
C -1.065 0.114 -0.765
C -2.491 0.149 -1.263
C -3.265 -1.007 -0.709
F -2.859 -2.153 -1.273
S -4.403 -1.002 0.419
C -0.733 0.701 0.449
C 0.568 0.654 0.945
H 4.265 0.298 1.965
H 3.036 1.572 1.809
H 2.648 0.054 2.659
H 2.014 -1.096 -1.561
H -0.303 -1.010 -2.429
H -2.508 0.077 -2.351
H -2.985 1.068 -0.961
H -1.499 1.205 1.024
H 0.791 1.125 1.890

Bonds of each atom but hydrogen, with their lengths:
C1: O2 1.414, H13 1.084, H14 1.092, H15 1.092
O2: C1 1.414, C3 1.357
C3: O2 1.357, C4 1.396, C12 1.392
C4: C3 1.396, C5 1.383, H16 1.079
C5: C4 1.383, C6 1.396, H17 1.081
C6: C5 1.396, C7 1.511, C11 1.389
C7: C6 1.511, C8 1.497, H18 1.091, H19 1.086
C8: C7 1.497, F9 1.340, S10 1.602
F9: C8 1.340
S10: C8 1.602
C11: C6 1.389, C12 1.393, H20 1.082
C12: C3 1.392, C11 1.393, H21 1.079

Angles: C1–O2–C3 117°, O2–C3–C4 116°, O2–C3–C12 124°, C4–C3–C12 120°, C3–C4–C5 120°, C4–C5–C6 121°, C5–C6–C7 121°, C5–C6–C11 118°, C7–C6–C11 120°, C6–C7–C8 110°, C7–C8–F9 110°, C7–C8–S10 129°, F9–C8–S10 121°, C6–C11–C12 121°, C3–C12–C11 119°